# Conformers (computed, isolated molecules, atoms numbered as in the SMILES, hydrogens last, ±0.004 eV)

## O=C(Cc1ccc(Cl)cc1)SCCCO

| conformer | shape | relative energy (eV) |
| --- | --- | --- |
| 1 | O1-C2-C3-C4 -82°; C2-C3-C4-C5 -103°; O1-C2-S11-C12 5°; C2-S11-C12-C13 78°; S11-C12-C13-C14 63° | 0.000 |
| 2 | O1-C2-C3-C4 80°; C2-C3-C4-C5 -69°; O1-C2-S11-C12 -2°; C2-S11-C12-C13 80°; S11-C12-C13-C14 179° | 0.026 |
| 3 | O1-C2-C3-C4 -80°; C2-C3-C4-C5 -97°; O1-C2-S11-C12 8°; C2-S11-C12-C13 93°; S11-C12-C13-C14 -66° | 0.033 |
| 4 | O1-C2-C3-C4 -77°; C2-C3-C4-C5 -97°; O1-C2-S11-C12 5°; C2-S11-C12-C13 77°; S11-C12-C13-C14 177° | 0.034 |
| 5 | O1-C2-C3-C4 79°; C2-C3-C4-C5 -75°; O1-C2-S11-C12 -2°; C2-S11-C12-C13 82°; S11-C12-C13-C14 67° | 0.038 |

## O=C(Cc1ccc(Cl)cc1)SCc1ccccc1

| conformer | shape | relative energy (eV) |
| --- | --- | --- |
| 1 | O1-C2-C3-C4 -95°; C2-C3-C4-C5 -123°; O1-C2-S11-C12 20°; C2-S11-C12-C13 69°; S11-C12-C13-C14 65° | 0.000 |
| 2 | O1-C2-C3-C4 79°; C2-C3-C4-C5 92°; O1-C2-S11-C12 -9°; C2-S11-C12-C13 -89°; S11-C12-C13-C14 87° | 0.005 |
| 3 | O1-C2-C3-C4 -79°; C2-C3-C4-C5 70°; O1-C2-S11-C12 3°; C2-S11-C12-C13 171°; S11-C12-C13-C14 -85° | 0.049 |
| 4 | O1-C2-C3-C4 -84°; C2-C3-C4-C5 -106°; O1-C2-S11-C12 2°; C2-S11-C12-C13 175°; S11-C12-C13-C14 -89° | 0.050 |
| 5 | O1-C2-C3-C4 82°; C2-C3-C4-C5 -71°; O1-C2-S11-C12 -3°; C2-S11-C12-C13 -167°; S11-C12-C13-C14 79° | 0.051 |

## O=C(Cc1ccc(F)cc1)SCC(F)F

| conformer | shape | relative energy (eV) |
| --- | --- | --- |
| 1 | O1-C2-C3-C4 -80°; C2-C3-C4-C5 -103°; O1-C2-S11-C12 2°; C2-S11-C12-C13 79°; S11-C12-C13-F14 66° | 0.000 |
| 2 | O1-C2-C3-C4 -80°; C2-C3-C4-C5 -110°; O1-C2-S11-C12 2°; C2-S11-C12-C13 79°; S11-C12-C13-F14 -177° | 0.001 |
| 3 | O1-C2-C3-C4 -80°; C2-C3-C4-C5 74°; O1-C2-S11-C12 3°; C2-S11-C12-C13 -81°; S11-C12-C13-F14 -64° | 0.003 |
| 4 | O1-C2-C3-C4 174°; C2-C3-C4-C5 -89°; O1-C2-S11-C12 -1°; C2-S11-C12-C13 80°; S11-C12-C13-F14 -178° | 0.004 |
| 5 | O1-C2-C3-C4 -3°; C2-C3-C4-C5 -91°; O1-C2-S11-C12 1°; C2-S11-C12-C13 -80°; S11-C12-C13-F14 -65° | 0.052 |

## O=C(Cc1ccc(F)cc1)SCCF

| conformer | shape | relative energy (eV) |
| --- | --- | --- |
| 1 | O1-C2-C3-C4 -82°; C2-C3-C4-C5 -108°; O1-C2-S11-C12 4°; C2-S11-C12-C13 80°; S11-C12-C13-F14 179° | 0.000 |
| 2 | O1-C2-C3-C4 -80°; C2-C3-C4-C5 74°; O1-C2-S11-C12 4°; C2-S11-C12-C13 80°; S11-C12-C13-F14 177° | 0.001 |
| 3 | O1-C2-C3-C4 78°; C2-C3-C4-C5 -73°; O1-C2-S11-C12 -3°; C2-S11-C12-C13 -82°; S11-C12-C13-F14 -66° | 0.005 |
| 4 | O1-C2-C3-C4 81°; C2-C3-C4-C5 -73°; O1-C2-S11-C12 -3°; C2-S11-C12-C13 83°; S11-C12-C13-F14 178° | 0.008 |

## O=C(Cc1ccc([N+](=O)[O-])cc1)SC[SiH3]

| conformer | shape | relative energy (eV) |
| --- | --- | --- |
| 1 | O1-C2-C3-C4 80°; C2-C3-C4-C5 113°; C6-C7-N8-O9 2°; O1-C2-S13-C14 -5°; C2-S13-C14-Si15 -80° | 0.000 |
| 2 | O1-C2-C3-C4 -85°; C2-C3-C4-C5 -116°; C6-C7-N8-O9 1°; O1-C2-S13-C14 5°; C2-S13-C14-Si15 78° | 0.002 |
| 3 | O1-C2-C3-C4 68°; C2-C3-C4-C5 -71°; C6-C7-N8-O9 -2°; O1-C2-S13-C14 1°; C2-S13-C14-Si15 84° | 0.013 |
| 4 | O1-C2-C3-C4 -78°; C2-C3-C4-C5 -106°; C6-C7-N8-O9 1°; O1-C2-S13-C14 2°; C2-S13-C14-Si15 174° | 0.028 |
| 5 | O1-C2-C3-C4 -77°; C2-C3-C4-C5 -111°; C6-C7-N8-O9 -1°; O1-C2-S13-C14 1°; C2-S13-C14-Si15 165° | 0.029 |

## O=C(Cc1ccccc1)SCB(O)O

| conformer | shape | relative energy (eV) |
| --- | --- | --- |
| 1 | O1-C2-C3-C4 -74°; C2-C3-C4-C5 -100°; O1-C2-S10-C11 -1°; C2-S10-C11-B12 75°; S10-C11-B12-O13 -72°; hydrogen bond O13-H···O1 1.91 Å | 0.000 |
| 2 | O1-C2-C3-C4 -73°; C2-C3-C4-C5 -102°; O1-C2-S10-C11 -1°; C2-S10-C11-B12 76°; S10-C11-B12-O13 -73°; hydrogen bond O13-H···O1 1.94 Å | 0.143 |
| 3 | O1-C2-C3-C4 80°; C2-C3-C4-C5 99°; O1-C2-S10-C11 -3°; C2-S10-C11-B12 58°; S10-C11-B12-O13 -152° | 0.183 |
| 4 | O1-C2-C3-C4 -81°; C2-C3-C4-C5 72°; O1-C2-S10-C11 3°; C2-S10-C11-B12 -178°; S10-C11-B12-O13 -175° | 0.206 |